# Calculated conformers (isolated molecules, atoms numbered as in the SMILES, hydrogens last, from a machine-learned potential, ±0.1 kcal/mol)

## COC(=O)[C@](N)(O)CC(N)=O

| conformer | shape | relative energy (kcal/mol) |
| --- | --- | --- |
| 1 | C1-O2-C3-O4 -1°; O2-C3-C5-N6 56°; C3-C5-N6-H15 -59°; C3-C5-O7-H17 -83°; C3-C5-C8-C9 64°; hydrogen bond O7-H···O11 1.83 Å | 0.00 |
| 2 | C1-O2-C3-O4 -3°; O2-C3-C5-N6 -87°; C3-C5-N6-H15 -72°; C3-C5-O7-H17 32°; C3-C5-C8-C9 174°; hydrogen bond N6-H···O11 2.17 Å; hydrogen bond O7-H···O4 2.14 Å | 1.92 |
| 3 | C1-O2-C3-O4 -1°; O2-C3-C5-N6 -169°; C3-C5-N6-H15 -45°; C3-C5-O7-H17 -67°; C3-C5-C8-C9 -50°; hydrogen bond N10-H···N6 2.10 Å | 2.18 |
| 4 | C1-O2-C3-O4 5°; O2-C3-C5-N6 -41°; C3-C5-N6-H15 -54°; C3-C5-O7-H17 -21°; C3-C5-C8-C9 -56°; hydrogen bond O7-H···O4 2.05 Å; hydrogen bond N10-H···N6 2.15 Å | 2.69 |

## CO[C@](O)(Cc1ccc(C)cc1)C(C)C

| conformer | shape | relative energy (kcal/mol) |
| --- | --- | --- |
| 1 | C1-O2-C3-O4 -58°; O2-C3-O4-H19 -67°; O2-C3-C5-C6 69°; C3-C5-C6-C7 -83°; O2-C3-C13-C14 -180° | 0.00 |
| 2 | C1-O2-C3-O4 59°; O2-C3-O4-H19 60°; O2-C3-C5-C6 -69°; C3-C5-C6-C7 -126°; O2-C3-C13-C14 177° | 1.51 |
| 3 | C1-O2-C3-O4 61°; O2-C3-O4-H19 65°; O2-C3-C5-C6 -167°; C3-C5-C6-C7 -66°; O2-C3-C13-C14 -63° | 1.52 |
| 4 | C1-O2-C3-O4 -60°; O2-C3-O4-H19 -63°; O2-C3-C5-C6 -67°; C3-C5-C6-C7 -115°; O2-C3-C13-C14 48° | 2.34 |
| 5 | C1-O2-C3-O4 -7°; O2-C3-O4-H19 -78°; O2-C3-C5-C6 67°; C3-C5-C6-C7 -83°; O2-C3-C13-C14 -59° | 2.85 |

## N#CCc1cc(C2CCC2)no1

| conformer | shape | relative energy (kcal/mol) |
| --- | --- | --- |
| 1 | C2-C3-C4-C5 -1°; C5-C6-C7-C8 -52° | 0.00 |
| 2 | C2-C3-C4-C5 0°; C5-C6-C7-C8 -179° | 0.41 |
| 3 | C2-C3-C4-C5 -3°; C5-C6-C7-C8 174° | 0.43 |
| 4 | C2-C3-C4-C5 1°; C5-C6-C7-C8 -79° | 1.00 |